Calculated isomers (gas phase, 298.15 K, from a machine-learned potential, ±0.3 kcal/mol):

**C12H14N2O2**

| isomer | ΔH relative to the lowest isomer listed (kcal/mol) |
| --- | --- |
| N/C(=C\c1cccc(/C=N\O)c1)CCC=O | 1.7 |
| N/C(=C\c1cccc(/C=N/O)c1)CCC=O | 0.0 |
| N/C(=C/c1cccc(/C=N\O)c1)CCC=O | 4.7 |
| N/C(=C/c1cccc(/C=N/O)c1)CCC=O | 1.6 |

**C10H16S**

| isomer | ΔH relative to the lowest isomer listed (kcal/mol) |
| --- | --- |
| C1C[C@@H]2CC[C@@H]3SC[C@@H]3[C@H]2C1 | 0.0 |
| C1C[C@@H]2CC[C@@H]3SC[C@H]3[C@H]2C1 | 13.9 |
| C1C[C@@H]2CC[C@@H]3SC[C@H]3[C@@H]2C1 | 6.2 |
| C1C[C@@H]2CC[C@@H]3SC[C@@H]3[C@@H]2C1 | 0.3 |

**C3H8N4**

| isomer | ΔH relative to the lowest isomer listed (kcal/mol) |
| --- | --- |
| CN(C)CN=[N+]=[N-] | 15.6 |
| NC[C@@H]1CN=NN1 | 0.0 |
| [N-]=[N+]=NCCCN | 7.1 |
| NCN1CCN=N1 | 2.9 |
| C[C@@H](CN)N=[N+]=[N-] | 3.6 |